Electron affinities of radicals (computed, isolated molecules, 298.15 K, machine-learned potential, ±0.02 eV)

| radical | anion | electron affinity (eV) |
| --- | --- | --- |
| NC(=O)[CH]CCON=O | NC(=O)[CH-]CCON=O | 1.889 |
| CC(C)C(C[O])CN(C)C | CC(C)C(C[O-])CN(C)C | 1.971 |
| C=Cc1cc(C[O])oc1N(C)C | C=Cc1cc(C[O-])oc1N(C)C | 2.160 |
| [CH2]C(=O)Nc1ccc(C(N)=O)o1 | [CH2-]C(=O)Nc1ccc(C(N)=O)o1 | 2.310 |
| C#Cc1cccc2cc(C([CH2])=O)[nH]c12 | C#Cc1cccc2cc(C([CH2-])=O)[nH]c12 | 2.393 |
| CC(=O)[N]c1ccc(C(N)=O)o1 | CC(=O)[N-]c1ccc(C(N)=O)o1 | 2.833 |
| C#Cc1cccc2c1[N]C(C(C)=O)=C2 | C#Cc1cccc2cc(C(C)=O)[n-]c12 | 3.078 |
| [NH]C(=O)CCCON=O | [NH-]C(=O)CCCON=O | 3.120 |
| [C]#Cc1cccc2cc(C(C)=O)[nH]c12 | [C-]#Cc1cccc2cc(C(C)=O)[nH]c12 | 3.382 |
| CSc1ccc2nc(C([NH])=O)[nH]c2c1 | CSc1ccc2nc(C([NH-])=O)[nH]c2c1 | 3.498 |
| CSc1ccc2c(c1)[N]C(C(N)=O)=N2 | CSc1ccc2nc(C(N)=O)[n-]c2c1 | 3.771 |